## Isomers (computed, gas phase, 298.15 K)

### C10H16ClFN2O (±0.2 kcal/mol)

| isomer | enthalpy above the lowest of these (kcal/mol) |
| --- | --- |
| NC(=O)[C@@H]1CCC[C@@H]2[C@H]1CCN[C@@]2(F)Cl | 0.0 |
| NC(=O)[C@@H]1CCC[C@@H]2[C@H]1CCN[C@]2(F)Cl | 1.4 |
| NC(=O)[C@@H]1CCC[C@@H]2[C@@H]1CCN[C@]2(F)Cl | 2.3 |
| NC(=O)[C@@H]1CCC[C@@H]2[C@@H]1CCN[C@@]2(F)Cl | 4.7 |

### C11H11F3O2Si (±0.7 kcal/mol)

| isomer | enthalpy above the lowest of these (kcal/mol) |
| --- | --- |
| O=C1OC[C@@H](c2ccc(C(F)(F)F)cc2)[C@@H]1[SiH3] | 0.0 |
| O=C(/C=C\[SiH3])OCc1ccc(C(F)(F)F)cc1 | 14.4 |

### C10H17FN4O2S (±0.3 kcal/mol)

| isomer | enthalpy above the lowest of these (kcal/mol) |
| --- | --- |
| CS[C@@H](C/C(N)=N/O)[C@@](C)(CF)n1nccc1O | 0.0 |
| CS[C@@H](C/C(N)=N/O)[C@](C)(CF)n1nccc1O | 0.7 |
| CS[C@@H](C/C(N)=N\O)[C@@](C)(CF)n1nccc1O | 2.0 |
| CS[C@@H](C/C(N)=N\O)[C@](C)(CF)n1nccc1O | 3.7 |

### C7H16OSi (±0.19 kcal/mol)

| isomer | enthalpy above the lowest of these (kcal/mol) |
| --- | --- |
| C[Si](C)(C)/C=C/CCO | 0.0 |
| C[Si](C)(C)/C=C\CCO | 1.6 |

### C7H4F3NO (±0.2 kcal/mol)

| isomer | enthalpy above the lowest of these (kcal/mol) |
| --- | --- |
| C=C/C=C(/C(=O)C#N)C(F)(F)F | 0.0 |
| C=C/C=C(\C(=O)C#N)C(F)(F)F | 1.2 |

### C6H8O2 (±0.18 kcal/mol)

| isomer | enthalpy above the lowest of these (kcal/mol) |
| --- | --- |
| C=C/C=C/C(=O)CO | 0.0 |
| C=C/C=C\C(=O)CO | 1.6 |

### C9H15NS (±0.5 kcal/mol)

| isomer | enthalpy above the lowest of these (kcal/mol) |
| --- | --- |
| CCc1nc(C(C)(C)C)cs1 | 0.0 |
| C1C[C@@H]2SC[C@H]3NCC[C@@]23C1 | 7.9 |
| C1C[C@@H]2CS[C@H]3CNC[C@@]23C1 | 9.1 |
| CSCC[C@@H](C)c1ccc[nH]1 | 11.8 |
| CC(C)c1ccc(N(C)C)s1 | 21.5 |
| C1CN[C@@H]2C[C@H]3CCS[C@]32C1 | 25.3 |
| C1N[C@@H]2C[C@@H]3CC[C@@H]3C[C@@H]2S1 | 26.4 |
| C1C[C@@H]2CS[C@@H]3CC[C@@H]3[C@@H]2N1 | 31.1 |
| C#C[C@@H]1C[C@@H](N)CC[C@H]1SC | 45.6 |
| C=C[C@@H](N/C=C/C(=C)C)SC | 49.3 |
| C=CC/C=C\S[C@@H](C=C)CN | 55.3 |
| C=CC/C=C\N[C@@H](C=C)SC | 56.3 |

### C6H10ClNO3S (±0.5 kcal/mol)

| isomer | enthalpy above the lowest of these (kcal/mol) |
| --- | --- |
| CS(=O)(=O)N1CC[C@@H](Cl)CC1=O | 0.0 |
| CS(=O)(=O)[C@@]1(C=O)CC[C@H](Cl)N1 | 14.1 |
| CS(=O)(=O)[C@@H]1CCN(Cl)C(=O)C1 | 26.2 |